# Reaction enthalpies from bond strengths, calculated (isolated molecules, 298.15 K, bond dissociation enthalpies in kJ/mol, from a machine-learned potential, ±2 kJ/mol)

C1CCC1 + Cl -> ClC1CCC1 + [H][H]: ΔH 48.3 kJ/mol
  broken: C-H in C1CCC1 417.6, Cl-H in Cl 431.1
  formed: C-Cl in ClC1CCC1 365.0, H-H in [H][H] 435.4

CC(=O)C1CCC1N + Cl -> NC1CCC1Cl + CC=O: ΔH 48.5 kJ/mol
  broken: C-C in CC(=O)C1CCC1N 361.0, Cl-H in Cl 431.1
  formed: C-Cl in NC1CCC1Cl 370.7, C-H in CC=O 372.9

CC(=O)CC1CCC1 + F -> CC(=O)CF + C1CCC1: ΔH 70.3 kJ/mol
  broken: C-C in CC(=O)CC1CCC1 355.6, F-H in F 570.3
  formed: C-F in CC(=O)CF 438.0, C-H in C1CCC1 417.6